Reaction thermochemistry, computed (gas phase, 298.15 K, from a machine-learned potential, ±0.6 kcal/mol):

| reaction | type | heat of reaction (kcal/mol) | ΔG (kcal/mol) |
| --- | --- | --- | --- |
| CCC=C[Si](C)(C)C + Cl (hydrogen chloride) = CCC(Cl)C[Si](C)(C)C | addition of hydrogen chloride to the C=C bond | -15.9 | -4.8 |
| CCC=C[Si](C)(C)C + BrBr (bromine) = CCC(Br)C(Br)[Si](C)(C)C | addition of bromine to the C=C bond | -28.7 | -16.5 |
| CCC=C[Si](C)(C)C + ClCl (chlorine) = CCC=C[Si](C)(C)CCl + Cl (hydrogen chloride) | chlorination of a saturated carbon | -25.7 | -25.2 |
| CCC=C[Si](C)(C)C + C (methane) = C=C[Si](C)(C)C + CCC (propane) | exchange of groups with methane | 5.7 | 4.0 |
| CCC=C[Si](C)(C)C + O (water) = CCC(O)C[Si](C)(C)C | addition of water to the C=C bond | -10.4 | 0.9 |
| CCC=C[Si](C)(C)C + [H][H] (hydrogen) = CCCC[Si](C)(C)C | hydrogenation of the C=C bond | -27.5 | -19.3 |
| CCC=C[Si](C)(C)C + Br (hydrogen bromide) = CCC(Br)C[Si](C)(C)C | addition of hydrogen bromide to the C=C bond | -17.2 | -5.7 |
| CCC=C[Si](C)(C)C + Cl (hydrogen chloride) = CCCC(Cl)[Si](C)(C)C | addition of hydrogen chloride to the C=C bond | -13.6 | -3.0 |
| CSc1cccc(C)n1 + ClCl (chlorine) = CSc1ccc(Cl)c(C)n1 + Cl (hydrogen chloride) | chlorination of the aromatic ring | -28.7 | -28.0 |
| CSc1cccc(C)n1 + ClCl (chlorine) = CSc1cccc(CCl)n1 + Cl (hydrogen chloride) | chlorination of a saturated carbon | -26.1 | -25.3 |
| CSc1cccc(C)n1 + OO (hydrogen peroxide) = Cc1cccc(S(C)=O)n1 + O (water) | oxidation of the sulfur atom with hydrogen peroxide | -49.1 | -47.7 |
| CSc1cccc(C)n1 + ClCl (chlorine) = Cc1cccc(SCCl)n1 + Cl (hydrogen chloride) | chlorination of a saturated carbon | -26.3 | -25.5 |
| CSc1cccc(C)n1 + O[N+](=O)[O-] (nitric acid) = CSc1ccc([N+](=O)[O-])c(C)n1 + O (water) | nitration of the aromatic ring with nitric acid | -27.5 | -25.6 |
| CSc1cccc(C)n1 + O[N+](=O)[O-] (nitric acid) = CSc1cc([N+](=O)[O-])cc(C)n1 + O (water) | nitration of the aromatic ring with nitric acid | -28.5 | -27.1 |